Bond lengths and angles (calculated, isolated molecules, atoms numbered as in the SMILES, hydrogens last):

**CC(C)(C)[C@@H]1CC[C@H](C(N)=O)C1**

bond: length (Å)
C1-C2: 1.529
C2-C3: 1.529
C2-C4: 1.529
C2-C5: 1.539
C5-C6: 1.531
C6-C7: 1.524
C7-C8: 1.548
C8-C9: 1.517
C9-N10: 1.361
C9=O11: 1.218
C8-C12: 1.542
C12-C5: 1.544

angle: value (degrees)
C1-C2-C3: 109.2
C1-C2-C4: 108.8
C1-C2-C5: 112.3
C3-C2-C4: 108.5
C3-C2-C5: 108.9
C4-C2-C5: 109.1
C2-C5-C6: 116.6
C2-C5-C12: 115.2
C6-C5-C12: 103.6
C5-C6-C7: 102.9
C6-C7-C8: 103.6
C7-C8-C9: 108.5
C7-C8-C12: 105.0
C9-C8-C12: 111.6

**CC(C)[C@@H]1CC[C@@H](C(N)=O)C1**

bond: length (Å)
C1-C2: 1.525
C2-C3: 1.524
C2-C4: 1.525
C4-C5: 1.529
C5-C6: 1.524
C6-C7: 1.548
C7-C8: 1.514
C8-N9: 1.361
C8=O10: 1.217
C7-C11: 1.544
C11-C4: 1.537

angle: value (degrees)
C1-C2-C3: 110.1
C1-C2-C4: 111.0
C3-C2-C4: 111.4
C2-C4-C5: 115.3
C2-C4-C11: 114.0
C5-C4-C11: 103.0
C4-C5-C6: 103.0
C5-C6-C7: 104.1
C6-C7-C8: 109.9
C6-C7-C11: 105.2
C8-C7-C11: 112.5
C7-C8-N9: 115.4
C7-C8-O10: 122.6
N9-C8-O10: 122.0

**CC(C)[C@@H]1CC[C@H](C(N)=O)C1**

bond: length (Å)
C1-C2: 1.524
C2-C3: 1.525
C2-C4: 1.525
C4-C5: 1.529
C5-C6: 1.524
C6-C7: 1.551
C7-C8: 1.516
C8-N9: 1.362
C8=O10: 1.217
C7-C11: 1.542
C11-C4: 1.539

angle: value (degrees)
C1-C2-C3: 110.1
C1-C2-C4: 111.6
C3-C2-C4: 111.1
C2-C4-C5: 115.1
C2-C4-C11: 113.5
C5-C4-C11: 102.8
C4-C5-C6: 103.2
C5-C6-C7: 104.1
C6-C7-C8: 108.7
C6-C7-C11: 105.1
C8-C7-C11: 111.8
C7-C8-N9: 115.0
C7-C8-O10: 123.1
N9-C8-O10: 121.8